**Reaction energies (calculated, gas phase, 298.15 K, ±0.5 to 1 kcal/mol)**

reaction	heat of reaction (kcal/mol)
CN(C)CC(C)(C)F + chlorine (ClCl) -> CN(CCl)CC(C)(C)F + hydrogen chloride (Cl)	-34.6
CN(C)CC(C)(C)F + methane (C) -> ethane (CC) + CC(F)CN(C)C	7.7
CN(C)CC(C)(C)F + chlorine (ClCl) -> CN(C)C(Cl)C(C)(C)F + hydrogen chloride (Cl)	-33.1
NCCC=Cc1cccc(C(=O)O)c1 + hydrogen bromide (Br) -> NCCC(Br)Cc1cccc(C(=O)O)c1	-15.3
NCCC=Cc1cccc(C(=O)O)c1 + chlorine (ClCl) -> NCC(Cl)C=Cc1cccc(C(=O)O)c1 + hydrogen chloride (Cl)	-30.8
NCCC=Cc1cccc(C(=O)O)c1 + bromine (BrBr) -> NCCC(Br)C(Br)c1cccc(C(=O)O)c1	-25.8
NCCC=Cc1cccc(C(=O)O)c1 + water (O) -> NCCC(O)Cc1cccc(C(=O)O)c1	-9.8
NCCC=Cc1cccc(C(=O)O)c1 + chlorine (ClCl) -> NCCC=Cc1cc(Cl)cc(C(=O)O)c1 + hydrogen chloride (Cl)	-28.7
NCCC=Cc1cccc(C(=O)O)c1 + 1,3-butadiene (C=CC=C) -> NCCC1CC=CCC1c1cccc(C(=O)O)c1	-36.5
NCCC=Cc1cccc(C(=O)O)c1 -> NCCC=Cc1ccccc1 + carbon dioxide (O=C=O)	-3.8
NCCC=Cc1cccc(C(=O)O)c1 + hydrogen ([H][H]) -> NCCCCc1cccc(C(=O)O)c1	-25.3
NNCC(=O)c1ccc(Br)cc1C(F)(F)F + hydrogen cyanide (C#N) -> N#CC(O)(CNN)c1ccc(Br)cc1C(F)(F)F	-7.1
NNCC(=O)c1ccc(Br)cc1C(F)(F)F + methane (C) -> CC(=O)c1ccc(Br)cc1C(F)(F)F + CNN	5.9
NNCC(=O)c1ccc(Br)cc1C(F)(F)F + methanol (CO) -> COC(O)(CNN)c1ccc(Br)cc1C(F)(F)F	-7.6
NNCC(=O)c1ccc(Br)cc1C(F)(F)F + methylamine (CN) -> CN=C(CNN)c1ccc(Br)cc1C(F)(F)F + water (O)	-1.6
NNCC(=O)c1ccc(Br)cc1C(F)(F)F + nitric acid (O[N+](=O)[O-]) -> NNCC(=O)c1ccc(Br)c([N+](=O)[O-])c1C(F)(F)F + water (O)	-16.8
NNCC(=O)c1ccc(Br)cc1C(F)(F)F + hydroxylamine (NO) -> NNCC(=NO)c1ccc(Br)cc1C(F)(F)F + water (O)	-10.8
NNCC(=O)c1ccc(Br)cc1C(F)(F)F + chlorine (ClCl) -> NNC(Cl)C(=O)c1ccc(Br)cc1C(F)(F)F + hydrogen chloride (Cl)	-30.1
NNCC(=O)c1ccc(Br)cc1C(F)(F)F + chlorine (ClCl) -> NNCC(=O)c1c(Cl)cc(Br)cc1C(F)(F)F + hydrogen chloride (Cl)	-26.5
OCCC(CO)CO -> O=CCC(CO)CO + hydrogen ([H][H])	14.7
OCCC(CO)CO + chlorine (ClCl) -> OCCC(Cl)(CO)CO + hydrogen chloride (Cl)	-33.7
OCCC(CO)CO -> C=C(CO)CCO + water (O)	6.2
OCCC(CO)CO -> O=CC(CO)CCO + hydrogen ([H][H])	14.8
OCCC(CO)CO -> C=CC(CO)CO + water (O)	8.3
OCCC(CO)CO + methane (C) -> CCC(CO)CO + methanol (CO)	5.7
OCCC(CO)CO + chlorine (ClCl) -> OCC(CO)CC(O)Cl + hydrogen chloride (Cl)	-36.0
OCCC(CO)CO + methane (C) -> CC(CO)CCO + methanol (CO)	5.3
O=C([SiH3])C(=O)B(O)O + water (O) -> O=C(B(O)O)C(O)(O)[SiH3]	-8.6
O=C([SiH3])C(=O)B(O)O + hydrogen ([H][H]) -> O=C(B(O)O)C(O)[SiH3]	-25.5
O=C([SiH3])C(=O)B(O)O + hydroxylamine (NO) -> O=C(B(O)O)C([SiH3])=NO + water (O)	-16.5
O=C([SiH3])C(=O)B(O)O + hydrogen ([H][H]) -> O=C([SiH3])C(O)B(O)O	-26.5
O=C([SiH3])C(=O)B(O)O + water (O) -> O=C([SiH3])C(O)(O)B(O)O	-9.0
O=C([SiH3])C(=O)B(O)O + hydroxylamine (NO) -> O=C([SiH3])C(=NO)B(O)O + water (O)	-23.1
O=C([SiH3])C(=O)B(O)O + hydrogen cyanide (C#N) -> N#CC(O)([SiH3])C(=O)B(O)O	-18.3
CC(C)(C)COCc1ccc(C(F)(F)F)cc1 + nitric acid (O[N+](=O)[O-]) -> CC(C)(C)COCc1ccc(C(F)(F)F)cc1[N+](=O)[O-] + water (O)	-27.2
CC(C)(C)COCc1ccc(C(F)(F)F)cc1 + chlorine (ClCl) -> CC(C)(C)COC(Cl)c1ccc(C(F)(F)F)cc1 + hydrogen chloride (Cl)	-33.1
CC(C)(C)COCc1ccc(C(F)(F)F)cc1 + chlorine (ClCl) -> CC(C)(C)COCc1ccc(C(F)(F)F)c(Cl)c1 + hydrogen chloride (Cl)	-26.3
CC(C)(C)COCc1ccc(C(F)(F)F)cc1 + chlorine (ClCl) -> CC(C)(C)COCc1ccc(C(F)(F)F)cc1Cl + hydrogen chloride (Cl)	-29.2
CC(C)(C)COCc1ccc(C(F)(F)F)cc1 + nitric acid (O[N+](=O)[O-]) -> CC(C)(C)COCc1ccc(C(F)(F)F)c([N+](=O)[O-])c1 + water (O)	-22.3
CC(C)(C)COCc1ccc(C(F)(F)F)cc1 + chlorine (ClCl) -> CC(C)(CCl)COCc1ccc(C(F)(F)F)cc1 + hydrogen chloride (Cl)	-29.2
CC(C)(C)COCc1ccc(C(F)(F)F)cc1 + methane (C) -> Cc1ccc(COCC(C)(C)C)cc1 + fluoroform (FC(F)F)	5.6
CCN1CCC(c2ccccc2)CC1=O + chlorine (ClCl) -> CCN1CCC(c2ccc(Cl)cc2)CC1=O + hydrogen chloride (Cl)	-28.8
CCN1CCC(c2ccccc2)CC1=O + chlorine (ClCl) -> CCN1CCC(c2cccc(Cl)c2)CC1=O + hydrogen chloride (Cl)	-29.0
CCN1CCC(c2ccccc2)CC1=O + nitric acid (O[N+](=O)[O-]) -> CCN1CCC(c2cccc([N+](=O)[O-])c2)CC1=O + water (O)	-30.0
CCN1CCC(c2ccccc2)CC1=O + chlorine (ClCl) -> CCN1CCC(Cl)(c2ccccc2)CC1=O + hydrogen chloride (Cl)	-31.4
CCN1CCC(c2ccccc2)CC1=O + methane (C) -> ethane (CC) + CN1CCC(c2ccccc2)CC1=O	4.9
CCN1CCC(c2ccccc2)CC1=O + chlorine (ClCl) -> CCN1CCC(c2ccccc2)C(Cl)C1=O + hydrogen chloride (Cl)	-26.3
CCN1CCC(c2ccccc2)CC1=O + nitric acid (O[N+](=O)[O-]) -> CCN1CCC(c2ccc([N+](=O)[O-])cc2)CC1=O + water (O)	-30.0
Fc1ccc(Br)[nH]1 + nitric acid (O[N+](=O)[O-]) -> O=[N+]([O-])c1cc(Br)[nH]c1F + water (O)	-25.8
Fc1ccc(Br)[nH]1 + chlorine (ClCl) -> Fc1cc(Cl)c(Br)[nH]1 + hydrogen chloride (Cl)	-26.0
Fc1ccc(Br)[nH]1 + hydrogen chloride (Cl) -> Fc1ccc(Cl)[nH]1 + hydrogen bromide (Br)	1.2
Fc1ccc(Br)[nH]1 + nitric acid (O[N+](=O)[O-]) -> O=[N+]([O-])c1cc(F)[nH]c1Br + water (O)	-26.6
Fc1ccc(Br)[nH]1 + chlorine (ClCl) -> Fc1[nH]c(Br)cc1Cl + hydrogen chloride (Cl)	-24.6